## Reaction energies (computed, gas phase, 298.15 K, machine-learned potential, ±0.7 kcal/mol)

reaction	heat of reaction (kcal/mol)	Gibbs energy of reaction (kcal/mol)
C[Si](C)(C)C=[O+][O-] + ClCl ⇌ C[Si](C)(C=[O+][O-])CCl + Cl	-21.6	-21.4
CC(=O)CC1OC1OC(C)=O + O ⇌ CC(=O)CC(O)C(O)OC(C)=O	-29.1	-17.3
CC(=O)CC1OC1OC(C)=O + [H][H] ⇌ CC(=O)OC1OC1CC(C)O	-17.4	-7.5
CC(=O)CC1OC1OC(C)=O + ClCl ⇌ CC(=O)OC1OC1C(Cl)C(C)=O + Cl	-26.4	-25.1
CC(=O)CC1OC1OC(C)=O + O ⇌ CC(=O)OC1OC1CC(C)(O)O	-9.4	3.5
CC(=O)CC1OC1OC(C)=O + CN ⇌ CN=C(C)CC1OC1OC(C)=O + O	-1.4	1.1
CC(=O)CC1OC1OC(C)=O + CO ⇌ COC(C)(O)CC1OC1OC(C)=O	-9.5	4.4
CC(=O)CC1OC1OC(C)=O + NO ⇌ CC(=O)OC1OC1CC(C)=NO + O	-11.5	-9.3
CC(=O)CC1OC1OC(C)=O + C ⇌ CC(=O)OC1OC1C + CC(C)=O	1.5	-1.0
CC(=O)C1CCN(CN)C(=O)C1 + NO ⇌ CC(=NO)C1CCN(CN)C(=O)C1 + O	-11.2	-9.4
CC(=O)C1CCN(CN)C(=O)C1 + O ⇌ CC(O)(O)C1CCN(CN)C(=O)C1	-5.2	7.1
CC(=O)C1CCN(CN)C(=O)C1 + C ⇌ CC1CCN(CN)C(=O)C1 + CC=O	8.0	6.2
CC(=O)C1CCN(CN)C(=O)C1 + C#N ⇌ CC(O)(C#N)C1CCN(CN)C(=O)C1	-11.2	0.7
CC(=O)C1CCN(CN)C(=O)C1 + CO ⇌ COC(C)(O)C1CCN(CN)C(=O)C1	-8.7	5.4
CC(=O)C1CCN(CN)C(=O)C1 + CN ⇌ CN=C(C)C1CCN(CN)C(=O)C1 + O	-0.5	0.9
CC(=O)C1CCN(CN)C(=O)C1 + ClCl ⇌ CC(=O)C1(Cl)CCN(CN)C(=O)C1 + Cl	-30.3	-29.4
CC(=O)C1CCN(CN)C(=O)C1 + ClCl ⇌ NCN1CCC(C(=O)CCl)CC1=O + Cl	-23.9	-23.1
C=CC(N)SC=CC(C)=O + CO ⇌ C=CC(N)SC=CC(C)(O)OC	-4.8	8.9
C=CC(N)SC=CC(C)=O + Br ⇌ CC(=O)C=CSC(N)CCBr	-17.4	-6.2
C=CC(N)SC=CC(C)=O + [H][H] ⇌ C=CC(N)SCCC(C)=O	-24.7	-15.9
C=CC(N)SC=CC(C)=O + [H][H] ⇌ CCC(N)SC=CC(C)=O	-31.0	-22.6
C=CC(N)SC=CC(C)=O + C#N ⇌ C=CC(N)SC=CC(C)(O)C#N	-6.2	5.5
C=CC(N)SC=CC(C)=O + Cl ⇌ C=CC(N)SCC(Cl)C(C)=O	-9.6	1.8
C=CC(N)SC=CC(C)=O + NO ⇌ C=CC(N)SC=CC(C)=NO + O	-9.8	-8.3
C=CC(N)SC=CC(C)=O + Br ⇌ CC(=O)C=CSC(N)C(C)Br	-19.0	-7.6